Geometry and vibrations, calculated (gas phase, Å, at the energy minimum)

**COC[Si@](C)(C/C=N/O)[C@]12CC[C@H](C(C)(C)C)C[C@H]1CCN2, C17H34N2O2Si**

56
C17H34N2O2Si
C 1.039 -3.644 -0.647
O 0.400 -2.453 -1.048
C 1.292 -1.590 -1.738
Si 0.394 -0.027 -2.313
C -1.049 -0.533 -3.375
C 1.652 0.871 -3.414
C 2.816 1.416 -2.672
N 2.886 2.662 -2.410
O 4.026 2.936 -1.627
C -0.146 1.154 -0.929
C 0.821 1.273 0.262
C 0.708 0.113 1.249
C -0.707 0.005 1.819
C -0.851 -1.063 2.934
C -0.439 -2.457 2.460
C -2.302 -1.119 3.419
C 0.020 -0.674 4.131
C -1.684 -0.187 0.656
C -1.574 0.892 -0.418
C -2.057 2.290 0.014
C -1.236 3.277 -0.830
N -0.346 2.431 -1.647
H 0.303 -4.257 -0.133
H 1.426 -4.189 -1.513
H 1.870 -3.432 0.033
H 2.155 -1.346 -1.100
H 1.699 -2.105 -2.622
H -0.700 -1.064 -4.262
H -1.611 0.343 -3.699
H -1.720 -1.198 -2.831
H 1.995 0.160 -4.170
H 1.125 1.680 -3.920
H 3.595 0.750 -2.304
H 3.996 3.891 -1.546
H 1.851 1.369 -0.093
H 0.599 2.206 0.793
H 1.439 0.258 2.045
H 0.957 -0.825 0.748
H -0.937 0.963 2.304
H -0.611 -3.183 3.257
H -1.013 -2.772 1.589
H 0.619 -2.495 2.199
H -2.969 -1.536 2.666
H -2.664 -0.122 3.681
H -2.374 -1.747 4.308
H -0.131 -1.379 4.950
H 1.081 -0.680 3.884
H -0.240 0.322 4.493
H -2.714 -0.199 1.018
H -1.493 -1.160 0.193
H -2.187 0.590 -1.270
H -1.878 2.451 1.076
H -3.128 2.397 -0.153
H -0.677 3.961 -0.183
H -1.862 3.883 -1.484
H 0.539 2.890 -1.832

Harmonic vibrations (cm^-1): 31, 34, 41, 54, 58, 80, 92, 100, 112, 132, 137, 148, 160, 177, 183, 184, 202, 213, 223, 241, 247, 255, 260, 269, 281, 301, 320, 329, 333, 341, 349, 372, 387, 392, 420, 431, 448, 474, 491, 527, 555, 624, 641, 673, 685, 691, 725, 753, 775, 806, 811, 816, 830, 848, 851, 870, 920, 928, 944, 950, 954, 956, 958, 965, 971, 973, 985, 1025, 1037, 1041, 1059, 1064, 1074, 1097, 1101, 1135, 1153, 1155, 1163, 1175, 1182, 1201, 1204, 1211, 1221, 1232, 1249, 1251, 1263, 1270, 1279, 1281, 1287, 1295, 1310, 1328, 1329, 1339, 1351, 1358, 1372, 1383, 1392, 1399, 1403, 1412, 1425, 1428, 1456, 1461, 1465, 1467, 1469, 1484, 1487, 1488, 1490, 1494, 1495, 1497, 1502, 1508, 1511, 1515, 1516, 1526, 1538, 1693, 2940, 2975, 2982, 2989, 3000, 3007, 3022, 3025, 3028, 3029, 3031, 3035, 3046, 3047, 3048, 3059, 3064, 3070, 3079, 3092, 3093, 3097, 3097, 3101, 3109, 3110, 3111, 3113, 3116, 3116, 3124, 3133, 3504, 3847
Zero-point energy: 1307.1 kJ/mol
Entropy at 298.15 K (vibrations below 60 cm^-1 counted as 60): 715.8 J/(mol K)
Rotational constants (GHz): 0.339, 0.191, 0.170

**COC[Si@](C)(C/C=N/O)[C@@]12CC[C@H](C(C)(C)C)C[C@H]1CCN2, C17H34N2O2Si**

56
C17H34N2O2Si
C 2.580 2.251 0.595
O 2.002 1.073 0.079
C 1.850 0.081 1.087
Si 1.118 -1.500 0.334
C 1.611 -2.879 1.502
C 2.071 -1.720 -1.287
C 3.533 -1.626 -1.029
N 4.249 -2.680 -0.977
O 5.584 -2.345 -0.665
C -0.794 -1.593 0.194
C -1.430 -1.029 1.486
C -2.096 0.343 1.257
C -1.310 1.229 0.281
C -1.822 2.688 0.203
C -3.303 2.761 -0.164
C -1.003 3.451 -0.842
C -1.613 3.384 1.550
C -1.210 0.547 -1.108
C -1.490 -0.938 -0.996
C -1.169 -1.859 -2.167
C -1.092 -3.253 -1.509
N -1.186 -3.002 -0.054
H 2.674 2.959 -0.226
H 1.948 2.686 1.377
H 3.569 2.049 1.017
H 2.835 -0.172 1.507
H 1.251 0.469 1.922
H 1.027 -2.858 2.424
H 1.484 -3.860 1.043
H 2.666 -2.789 1.767
H 1.778 -0.927 -1.976
H 1.837 -2.685 -1.736
H 3.982 -0.652 -0.848
H 6.019 -3.199 -0.688
H -2.178 -1.749 1.823
H -0.696 -0.942 2.292
H -2.203 0.843 2.220
H -3.108 0.192 0.876
H -0.292 1.308 0.666
H -3.928 2.319 0.612
H -3.514 2.248 -1.103
H -3.607 3.803 -0.281
H -1.275 4.507 -0.834
H 0.065 3.371 -0.627
H -1.172 3.072 -1.849
H -2.220 2.943 2.339
H -1.886 4.438 1.476
H -0.566 3.331 1.855
H -0.213 0.720 -1.522
H -1.923 0.988 -1.808
H -2.559 -1.068 -0.789
H -0.216 -1.590 -2.623
H -1.928 -1.815 -2.946
H -0.166 -3.764 -1.790
H -1.920 -3.891 -1.815
H -0.641 -3.667 0.476

Harmonic vibrations (cm^-1): 20, 32, 45, 57, 67, 77, 94, 118, 122, 129, 133, 140, 158, 167, 173, 191, 210, 213, 231, 233, 249, 257, 261, 266, 279, 288, 304, 310, 330, 337, 371, 375, 382, 386, 417, 452, 462, 480, 510, 530, 572, 587, 616, 636, 665, 700, 715, 749, 760, 784, 792, 833, 834, 844, 857, 875, 906, 921, 946, 948, 948, 954, 957, 968, 970, 972, 987, 1028, 1036, 1040, 1058, 1060, 1076, 1098, 1128, 1145, 1152, 1158, 1163, 1175, 1184, 1193, 1201, 1210, 1212, 1226, 1248, 1249, 1252, 1263, 1276, 1279, 1286, 1292, 1304, 1322, 1327, 1339, 1345, 1360, 1370, 1374, 1394, 1399, 1402, 1412, 1420, 1428, 1432, 1448, 1463, 1470, 1471, 1484, 1488, 1490, 1492, 1494, 1496, 1500, 1509, 1509, 1515, 1515, 1517, 1526, 1539, 1693, 2954, 2988, 2993, 2997, 3010, 3012, 3022, 3026, 3026, 3026, 3031, 3044, 3046, 3051, 3062, 3067, 3068, 3071, 3075, 3092, 3093, 3098, 3101, 3106, 3108, 3110, 3114, 3114, 3114, 3114, 3123, 3129, 3546, 3850
Zero-point energy: 1306.7 kJ/mol
Entropy at 298.15 K (vibrations below 60 cm^-1 counted as 60): 715.3 J/(mol K)
Rotational constants (GHz): 0.373, 0.189, 0.152

**COC[Si@](C)(C/C=N/O)[C@@]12CC[C@@H](C(C)(C)C)C[C@@H]1CCN2, C17H34N2O2Si**

56
C17H34N2O2Si
C 0.930 4.695 2.008
O 0.543 3.910 0.903
C -0.636 3.155 1.178
Si -0.957 2.104 -0.355
C -1.066 3.259 -1.822
C -2.641 1.239 -0.288
C -3.006 0.391 0.884
N -2.399 0.525 1.996
O -2.933 -0.350 2.958
C 0.487 0.900 -0.578
C 0.796 0.140 0.722
C 1.664 -1.083 0.454
C 0.938 -2.142 -0.404
C 0.422 -3.355 0.414
C -0.399 -4.283 -0.485
C -0.444 -2.929 1.600
C 1.617 -4.155 0.934
C -0.170 -1.483 -1.241
C 0.193 -0.091 -1.746
C 1.431 -0.006 -2.649
C 1.877 1.434 -2.454
N 1.722 1.606 -1.014
H 1.156 4.066 2.874
H 0.137 5.397 2.282
H 1.820 5.250 1.723
H -1.475 3.829 1.399
H -0.492 2.524 2.061
H -1.883 3.969 -1.676
H -0.146 3.832 -1.935
H -1.254 2.723 -2.754
H -2.726 0.631 -1.195
H -3.406 2.017 -0.404
H -3.812 -0.337 0.804
H -2.381 -0.180 3.724
H 1.313 0.826 1.396
H -0.128 -0.157 1.223
H 1.994 -1.517 1.398
H 2.565 -0.741 -0.057
H 1.666 -2.561 -1.108
H -1.334 -3.822 -0.800
H -0.645 -5.200 0.052
H 0.165 -4.558 -1.380
H 0.122 -2.331 2.316
H -0.812 -3.812 2.125
H -1.312 -2.346 1.290
H 1.274 -5.014 1.513
H 2.221 -4.527 0.105
H 2.261 -3.558 1.579
H -1.082 -1.398 -0.640
H -0.423 -2.120 -2.090
H -0.652 0.278 -2.339
H 2.213 -0.681 -2.302
H 1.201 -0.248 -3.686
H 1.240 2.103 -3.048
H 2.913 1.605 -2.747
H 1.735 2.573 -0.717

Harmonic vibrations (cm^-1): 20, 39, 47, 52, 64, 73, 79, 84, 109, 118, 138, 156, 167, 173, 182, 190, 203, 215, 232, 240, 253, 265, 268, 271, 277, 286, 318, 324, 339, 364, 376, 379, 385, 400, 417, 436, 448, 459, 509, 566, 588, 623, 641, 642, 672, 688, 713, 720, 735, 799, 807, 818, 836, 844, 866, 896, 925, 932, 934, 943, 944, 949, 956, 958, 965, 972, 974, 1027, 1029, 1034, 1041, 1067, 1074, 1089, 1111, 1131, 1138, 1150, 1153, 1180, 1183, 1197, 1208, 1215, 1228, 1231, 1244, 1246, 1260, 1265, 1283, 1286, 1287, 1294, 1312, 1322, 1329, 1350, 1355, 1359, 1371, 1373, 1385, 1399, 1402, 1402, 1428, 1434, 1443, 1449, 1461, 1468, 1469, 1481, 1484, 1488, 1489, 1490, 1494, 1496, 1501, 1505, 1514, 1515, 1518, 1524, 1528, 1700, 2966, 2969, 2985, 2994, 3001, 3007, 3018, 3021, 3025, 3027, 3030, 3032, 3039, 3047, 3053, 3054, 3060, 3071, 3078, 3084, 3092, 3092, 3097, 3100, 3100, 3105, 3108, 3111, 3112, 3113, 3121, 3132, 3528, 3843
Zero-point energy: 1306.1 kJ/mol
Entropy at 298.15 K (vibrations below 60 cm^-1 counted as 60): 717.3 J/(mol K)
Rotational constants (GHz): 0.338, 0.202, 0.164

**COC(=O)c1nc(SC)cs1, C6H7NO2S2**

18
C6H7NO2S2
C -2.284 -1.647 -2.073
O -1.366 -0.957 -1.214
C -0.123 -1.424 -1.267
O 0.243 -2.344 -1.959
C 0.799 -0.690 -0.372
N 0.476 0.314 0.403
C 1.572 0.746 1.089
S 1.470 2.085 2.215
C -0.278 2.485 2.073
C 2.734 0.058 0.827
S 2.444 -1.168 -0.317
H -2.336 -2.697 -1.800
H -1.965 -1.561 -3.108
H -3.240 -1.161 -1.922
H -0.441 3.319 2.752
H -0.523 2.779 1.057
H -0.890 1.640 2.369
H 3.710 0.223 1.248

Harmonic vibrations (cm^-1): 12, 53, 92, 104, 153, 162, 195, 200, 242, 305, 319, 359, 415, 503, 508, 660, 713, 739, 743, 777, 824, 876, 925, 981, 984, 998, 1116, 1149, 1185, 1224, 1303, 1346, 1362, 1429, 1467, 1478, 1484, 1497, 1507, 1517, 1769, 3063, 3068, 3151, 3160, 3167, 3187, 3256
Zero-point energy: 333.3 kJ/mol
Entropy at 298.15 K (vibrations below 60 cm^-1 counted as 60): 455.0 J/(mol K)
Rotational constants (GHz): 1.411, 0.532, 0.388